Conformers (calculated, isolated molecules, atoms numbered as in the SMILES, hydrogens last, from a machine-learned potential, ±0.004 eV)

O=C1[C@@H](C(F)F)CC[C@@H]1[C@H]1CO1:

conformer: shape | relative energy (eV)
1: C2-C3-C4-F5 -176°; C8-C9-C10-C11 -141° | 0.000
2: C2-C3-C4-F5 -177°; C8-C9-C10-C11 -32° | 0.048
3: C2-C3-C4-F5 65°; C8-C9-C10-C11 84° | 0.083
4: C2-C3-C4-F5 55°; C8-C9-C10-C11 -149° | 0.094
5: C2-C3-C4-F5 -67°; C8-C9-C10-C11 -139° | 0.131

O=C1[C@H](C(F)F)CC[C@@H]1[N+](=O)[O-]:

1: C2-C3-C4-F5 -69°; C8-C9-N10-O11 119° | 0.000
2: C2-C3-C4-F5 69°; C8-C9-N10-O11 95° | 0.007
3: C2-C3-C4-F5 68°; C8-C9-N10-O11 -33° | 0.106

O=C1[C@@H](C2CC2)CC[C@@H]1C1CC1:

1: C2-C3-C4-C5 -87°; C8-C9-C10-C11 153° | 0.000
2: C2-C3-C4-C5 33°; C8-C9-C10-C11 156° | 0.006
3: C2-C3-C4-C5 -84°; C8-C9-C10-C11 -39° | 0.009
4: C2-C3-C4-C5 80°; C8-C9-C10-C11 31° | 0.023
5: C2-C3-C4-C5 -42°; C8-C9-C10-C11 -163° | 0.034

O=C1[C@@H](C2CC2)CC[C@@H]1[C@@H]1CO1:

1: C2-C3-C4-C5 -155°; C8-C9-C10-C11 28° | 0.000
2: C2-C3-C4-C5 79°; C8-C9-C10-C11 28° | 0.019
3: C2-C3-C4-C5 -155°; C8-C9-C10-C11 152° | 0.030
4: C2-C3-C4-C5 82°; C8-C9-C10-C11 152° | 0.039
5: C2-C3-C4-C5 32°; C8-C9-C10-C11 148° | 0.041

O=C1[C@H](C2CC2)CC[C@@H]1[C@@H]1CO1:

1: C2-C3-C4-C5 44°; C8-C9-C10-C11 30° | 0.000
2: C2-C3-C4-C5 87°; C8-C9-C10-C11 41° | 0.021
3: C2-C3-C4-C5 -78°; C8-C9-C10-C11 43° | 0.026
4: C2-C3-C4-C5 152°; C8-C9-C10-C11 151° | 0.039
5: C2-C3-C4-C5 -25°; C8-C9-C10-C11 153° | 0.045

O=C1[C@@H](C2CC2)CC[C@@H]1[N+](=O)[O-]:

1: C2-C3-C4-C5 -84°; C8-C9-N10-O11 128° | 0.000
2: C2-C3-C4-C5 34°; C8-C9-N10-O11 137° | 0.019
3: C2-C3-C4-C5 -46°; C8-C9-N10-O11 112° | 0.043
4: C2-C3-C4-C5 93°; C8-C9-N10-O11 -73° | 0.049